Computed bond lengths and angles (gas phase, atoms numbered as in the SMILES, hydrogens last)

O=C[C@H]1NC(=O)[C@H]1c1ccc(C(F)(F)F)cc1

bond: length (Å)
O1=C2: 1.205
C2-C3: 1.506
C3-N4: 1.453
N4-C5: 1.374
C5=O6: 1.198
C5-C7: 1.547
C7-C8: 1.497
C8:C9: 1.396
C9:C10: 1.387
C10:C11: 1.391
C11-C12: 1.500
C12-F13: 1.335
C12-F14: 1.341
C12-F15: 1.338
C11:C16: 1.389
C16:C17: 1.389
C7-C3: 1.572
C17:C8: 1.395

angle: value (degrees)
O1-C2-C3: 123.1
C2-C3-N4: 114.9
C2-C3-C7: 115.0
N4-C3-C7: 88.0
C3-N4-C5: 95.2
N4-C5-O6: 133.1
N4-C5-C7: 91.9
O6-C5-C7: 135.0
C5-C7-C8: 117.6
C5-C7-C3: 84.1
C8-C7-C3: 118.2
C7-C8-C9: 119.8
C7-C8-C17: 121.1
C9-C8-C17: 119.1

O=C[C@H]1NC(=O)[C@H]1c1ccc([N+](=O)[O-])cc1

bond: length (Å)
O1=C2: 1.205
C2-C3: 1.506
C3-N4: 1.453
N4-C5: 1.372
C5=O6: 1.197
C5-C7: 1.548
C7-C8: 1.497
C8:C9: 1.397
C9:C10: 1.388
C10:C11: 1.386
C11-N12: 1.469
N12=O13: 1.222
N12-O14: 1.221
C11:C15: 1.385
C15:C16: 1.388
C7-C3: 1.572
C16:C8: 1.395

angle: value (degrees)
O1-C2-C3: 123.1
C2-C3-N4: 115.1
C2-C3-C7: 115.2
N4-C3-C7: 88.0
C3-N4-C5: 95.4
N4-C5-O6: 133.2
N4-C5-C7: 91.9
O6-C5-C7: 134.8
C5-C7-C8: 117.0
C5-C7-C3: 84.1
C8-C7-C3: 118.5
C7-C8-C9: 120.7
C7-C8-C16: 120.0
C9-C8-C16: 119.3

O=C[C@H]1NC(=O)[C@@H]1c1ccc([N+](=O)[O-])cc1

bond: length (Å)
O1=C2: 1.205
C2-C3: 1.504
C3-N4: 1.461
N4-C5: 1.374
C5=O6: 1.198
C5-C7: 1.543
C7-C8: 1.498
C8:C9: 1.396
C9:C10: 1.387
C10:C11: 1.386
C11-N12: 1.469
N12=O13: 1.222
N12-O14: 1.222
C11:C15: 1.385
C15:C16: 1.389
C7-C3: 1.563
C16:C8: 1.395

angle: value (degrees)
O1-C2-C3: 122.9
C2-C3-N4: 115.2
C2-C3-C7: 113.9
N4-C3-C7: 87.3
C3-N4-C5: 95.4
N4-C5-O6: 133.0
N4-C5-C7: 91.3
O6-C5-C7: 135.7
C5-C7-C8: 118.5
C5-C7-C3: 85.0
C8-C7-C3: 117.8
C7-C8-C9: 119.9
C7-C8-C16: 120.3
C9-C8-C16: 119.8

C#C[C@H]1CCC(=O)N1

bond: length (Å)
C1#C2: 1.205
C2-C3: 1.470
C3-C4: 1.543
C4-C5: 1.526
C5-C6: 1.519
C6=O7: 1.209
C6-N8: 1.372
N8-C3: 1.452

angle: value (degrees)
C1-C2-C3: 179.4
C2-C3-C4: 112.5
C2-C3-N8: 112.4
C4-C3-N8: 101.5
C3-C4-C5: 103.6
C4-C5-C6: 104.3
C5-C6-O7: 127.5
C5-C6-N8: 107.0
O7-C6-N8: 125.5
C6-N8-C3: 113.6

C#CC[C@H]1CCC(=O)N1

bond: length (Å)
C1#C2: 1.205
C2-C3: 1.461
C3-C4: 1.524
C4-C5: 1.534
C5-C6: 1.528
C6-C7: 1.521
C7=O8: 1.211
C7-N9: 1.366
N9-C4: 1.448

angle: value (degrees)
C1-C2-C3: 177.4
C2-C3-C4: 111.8
C3-C4-C5: 113.4
C3-C4-N9: 111.9
C5-C4-N9: 101.9
C4-C5-C6: 104.0
C5-C6-C7: 104.1
C6-C7-O8: 127.2
C6-C7-N9: 106.8
O8-C7-N9: 126.0
C7-N9-C4: 114.4

CC(=O)C[C@H]1CCC(=O)N1

bond: length (Å)
C1-C2: 1.505
C2=O3: 1.213
C2-C4: 1.514
C4-C5: 1.514
C5-C6: 1.535
C6-C7: 1.526
C7-C8: 1.521
C8=O9: 1.211
C8-N10: 1.368
N10-C5: 1.451

angle: value (degrees)
C1-C2-O3: 121.9
C1-C2-C4: 116.6
O3-C2-C4: 121.4
C2-C4-C5: 113.7
C4-C5-C6: 113.2
C4-C5-N10: 112.4
C6-C5-N10: 101.8
C5-C6-C7: 103.9
C6-C7-C8: 104.1
C7-C8-O9: 126.9
C7-C8-N10: 107.1
O9-C8-N10: 126.0
C8-N10-C5: 113.7